A distorted molecule: computed positions (Å) and forces (kJ/mol/Å, ±0.9); atoms in the order of the SMILES, hydrogens last

**C=C(C)/C=C\[C@@H]1C[C@H]1N(C)C**

Energy above the relaxed shape: 842.2 kJ/mol

C1: at (-3.845, -0.807, -1.998); force (68.7, 277.7, 912.7)
C2: at (-2.636, -0.744, -1.371); force (-65.2, 12.9, 89.5)
C3: at (-1.595, -1.130, -2.308); force (781.7, 86.9, 893.6)
C4: at (-2.358, -0.400, 0.222); force (-621.1, 257.4, -375.3)
C5: at (-1.319, -0.178, 0.990); force (-242.8, -77.9, -29.2)
C6: at (-0.066, -0.522, 0.636); force (680.1, -219.1, -442.6)
C7: at (0.833, -1.183, 1.654); force (-231.7, 255.3, 284.9)
C8: at (1.083, 0.295, 1.308); force (-133.8, -168.7, -189.2)
N9: at (2.122, 0.746, 0.422); force (234.8, -569.9, 433.0)
C10: at (3.319, 0.904, 1.361); force (158.7, 24.2, 123.8)
C11: at (1.747, 1.735, -0.406); force (1395.2, 762.4, 803.9)
H12: at (-4.111, -0.998, -2.881); force (-63.8, -171.3, -703.9)
H13: at (-4.744, -0.484, -1.476); force (7.6, -15.0, 56.8)
H14: at (-0.639, -0.320, -2.250); force (-252.9, -203.7, -77.0)
H15: at (-1.084, -2.124, -1.780); force (-81.1, 211.7, -139.5)
H16: at (-1.890, -1.418, -3.150); force (-223.2, -165.4, -689.4)
H17: at (-3.352, 0.224, 0.516); force (191.9, -204.9, -11.4)
H18: at (-1.446, -0.005, 2.019); force (-51.3, 86.8, 109.7)
H19: at (0.260, -0.887, -0.624); force (-123.2, 125.2, 412.5)
H20: at (0.305, -1.381, 2.718); force (156.0, 25.6, -251.0)
H21: at (1.572, -1.796, 1.305); force (147.2, -171.3, -56.1)
H22: at (0.600, 1.019, 1.900); force (-2.5, 102.9, 113.7)
H23: at (3.501, -0.131, 2.111); force (-84.8, 288.8, -243.3)
H24: at (3.053, 1.817, 2.156); force (90.7, -192.9, -187.4)
H25: at (4.473, 1.101, 0.833); force (-354.5, -34.5, 114.7)
H26: at (1.166, 1.592, -1.041); force (-948.8, -216.2, -908.0)
H27: at (1.772, 2.667, 0.282); force (-139.5, -30.0, -150.7)
H28: at (2.859, 2.036, -1.010); force (-292.3, -77.0, 105.6)